Vibrations (computed, gas phase, harmonic)

O=C(/C=C\CO)[C@H]1CO1, C6H8O3

Vibrational wavenumbers, cm⁻¹: 42, 83, 144, 164, 196, 256, 301, 390, 470, 501, 596, 648, 719, 802, 846, 885, 906, 929, 981, 1018, 1051, 1089, 1099, 1162, 1171, 1210, 1250, 1263, 1266, 1385, 1399, 1438, 1456, 1508, 1526, 1660, 1728, 3022, 3114, 3115, 3163, 3175, 3199, 3217, 3754
Zero-point energy: 84.8 kcal/mol
Entropy at 298.15 K (vibrations below 60 cm^-1 counted as 60): 390.6 J/(mol K)
Rotational constants (GHz): 4.126, 0.912, 0.814

O=C(Cl)CCC(=O)Cc1ccccc1, C11H11ClO2

Vibrational wavenumbers, cm⁻¹: 8, 27, 33, 44, 71, 87, 197, 230, 261, 311, 340, 410, 425, 451, 465, 477, 488, 590, 628, 653, 706, 715, 749, 781, 826, 862, 902, 932, 952, 964, 990, 1007, 1008, 1019, 1050, 1056, 1101, 1132, 1174, 1200, 1207, 1218, 1224, 1259, 1310, 1333, 1364, 1376, 1403, 1444, 1455, 1474, 1489, 1533, 1633, 1653, 1773, 1843, 3052, 3055, 3073, 3101, 3121, 3125, 3172, 3173, 3188, 3198, 3209
Zero-point energy: 122.6 kcal/mol
Entropy at 298.15 K (vibrations below 60 cm^-1 counted as 60): 491.0 J/(mol K)
Rotational constants (GHz): 1.730, 0.236, 0.233

N=C(Cc1ccc(N)cc1)OCCF, C10H13FN2O

Vibrational wavenumbers, cm⁻¹: 24, 24, 55, 66, 91, 140, 179, 265, 271, 279, 294, 360, 399, 414, 416, 492, 508, 548, 567, 621, 653, 664, 741, 792, 831, 840, 855, 872, 882, 899, 941, 952, 958, 972, 1035, 1061, 1093, 1095, 1143, 1144, 1154, 1200, 1204, 1234, 1280, 1307, 1316, 1328, 1341, 1358, 1392, 1422, 1442, 1471, 1472, 1478, 1512, 1563, 1634, 1658, 1677, 1707, 3052, 3066, 3079, 3096, 3136, 3149, 3168, 3169, 3184, 3186, 3508, 3570, 3672
Zero-point energy: 139.6 kcal/mol
Entropy at 298.15 K (vibrations below 60 cm^-1 counted as 60): 488.3 J/(mol K)
Rotational constants (GHz): 2.068, 0.255, 0.246

CSN1CCN(Cl)CC1, C5H11ClN2S

Vibrational wavenumbers, cm⁻¹: 70, 91, 168, 172, 223, 261, 279, 306, 344, 384, 438, 495, 514, 697, 713, 736, 865, 894, 948, 958, 965, 981, 1057, 1086, 1089, 1152, 1152, 1216, 1225, 1294, 1305, 1325, 1342, 1354, 1380, 1394, 1412, 1469, 1488, 1490, 1494, 1501, 1511, 2980, 2980, 3005, 3006, 3042, 3109, 3110, 3113, 3114, 3134, 3137
Zero-point energy: 104.3 kcal/mol
Entropy at 298.15 K (vibrations below 60 cm^-1 counted as 60): 406.5 J/(mol K)
Rotational constants (GHz): 3.589, 0.540, 0.514

C=C(N(O)C(F)(F)F)[C@]1(Br)CCCNC1, C8H12BrF3N2O

Vibrational wavenumbers, cm⁻¹: 40, 57, 104, 118, 142, 152, 177, 206, 219, 260, 275, 313, 340, 370, 387, 400, 441, 450, 476, 485, 517, 567, 596, 651, 660, 685, 757, 781, 788, 822, 874, 902, 916, 927, 976, 986, 1014, 1054, 1083, 1094, 1142, 1161, 1177, 1187, 1218, 1259, 1277, 1298, 1307, 1340, 1347, 1360, 1388, 1395, 1405, 1447, 1467, 1476, 1483, 1489, 1500, 1509, 1676, 3017, 3024, 3026, 3043, 3089, 3099, 3117, 3133, 3198, 3288, 3518, 3694
Zero-point energy: 131.0 kcal/mol
Entropy at 298.15 K (vibrations below 60 cm^-1 counted as 60): 502.1 J/(mol K)
Rotational constants (GHz): 0.812, 0.295, 0.270